Bond dissociation enthalpies of CS(=O)(=O)C1CCC(CC#N)C1=O (computed, gas phase, 298.15 K, ±0.6 kcal/mol)

bond: radicals formed, bond dissociation enthalpy (kcal/mol)
C-C: [CH2]C1CCC(S(C)(=O)=O)C1=O + [C]#N, 121.3
C-H: [CH2]S(=O)(=O)C1CCC(CC#N)C1=O + hydrogen atom ([H]), 104.8
C-H: CS(=O)(=O)C1C[CH]C(CC#N)C1=O + hydrogen atom ([H]), 99.5
C-H: CS(=O)(=O)C1[CH]CC(CC#N)C1=O + hydrogen atom ([H]), 97.7
C-H: CS(=O)(=O)[C]1CCC(CC#N)C1=O + hydrogen atom ([H]), 94.6
C-H: CS(=O)(=O)C1CCC([CH]C#N)C1=O + hydrogen atom ([H]), 94.1
C-H: CS(=O)(=O)C1CC[C](CC#N)C1=O + hydrogen atom ([H]), 88.3
C-S: methyl radical ([CH3]) + N#CCC1CCC([S](=O)=O)C1=O, 74.2
C-C: CS(=O)(=O)C1CC[CH]C1=O + [CH2]C#N, 73.8
C-S: C[S](=O)=O + N#CCC1CC[CH]C1=O, 63.1